# Calculated electron affinities of radicals (isolated molecules, 298.15 K, machine-learned potential, ±0.02 eV)

radical: anion, electron affinity (eV)
C=CCNC(=O)[CH]C(=O)N=[N+]=[N-]: C=CCNC(=O)[CH-]C(=O)N=[N+]=[N-], 3.212
C=CC[N]C(=O)CC(=O)N=[N+]=[N-]: C=CC[N-]C(=O)CC(=O)N=[N+]=[N-], 3.282